**Molecules in contact (computed, gas phase, best geometry found, against the relaxed molecules far apart, machine-learned potential, ±0.4 kJ/mol)**

{"pair": "CC(=O)C(F)F with formaldehyde (C=O)", "interaction_energy_kj_per_mol": -20}